Computed acidities (isolated molecules, 298.15 K, ±0.02 eV)

CC(C)(C)CC(N)C[N+](=O)[O-]

| ion formed | atom | deprotonation enthalpy (eV) |
| --- | --- | --- |
| CC(C)(C)CC(N)[CH-][N+](=O)[O-] | C | 15.175 |
| CC(C)(C)CC([NH-])C[N+](=O)[O-] | N | 16.218 |

NC(=O)N1CC(S)CC1=O

| ion formed | atom | deprotonation enthalpy (eV) |
| --- | --- | --- |
| NC(=O)N1CC([S-])CC1=O | S | 14.658 |
| NC(=O)N1CC(S)[CH-]C1=O | C | 15.165 |
| [NH-]C(=O)N1CC(S)CC1=O | N | 15.451 |

NC(=O)CN=CCBr

| ion formed | atom | deprotonation enthalpy (eV) |
| --- | --- | --- |
| [NH-]C(=O)CN=CCBr | N | 15.365 |

C=CCCC(=O)OC(=O)CCCl

| ion formed | atom | deprotonation enthalpy (eV) |
| --- | --- | --- |
| C=CC[CH-]C(=O)OC(=O)CCCl | C | 15.018 |

COCC(=O)c1nc(Cl)c[nH]1

| ion formed | atom | deprotonation enthalpy (eV) |
| --- | --- | --- |
| COCC(=O)c1nc(Cl)c[n-]1 | N | 14.326 |
| CO[CH-]C(=O)c1nc(Cl)c[nH]1 | C | 15.096 |